Calculated geometry (isolated molecules, Å, at the energy minimum):

CC(=O)c1cccc(C#N)c1CCO, C11H11NO2

25
CC(=O)c1cccc(C#N)c1CCO
C 1.766 -0.159 -1.009
H -2.604 0.424 -0.074
C -0.809 -1.069 -1.328
H -2.389 -1.600 1.246
C -1.710 0.328 0.544
H -1.497 1.304 0.973
N -3.227 -1.924 -1.728
H 2.264 3.077 1.281
H -2.818 -0.243 2.287
C 0.760 0.320 -0.163
H -0.037 -2.293 -2.909
C -2.148 -1.542 -1.545
C 0.205 -1.564 -2.149
C 1.502 -1.109 -1.983
H 3.241 1.727 0.701
C 1.153 1.317 0.883
H 2.296 -1.483 -2.611
H -0.391 -0.179 2.580
O 0.595 1.380 1.964
H 2.250 2.622 -0.448
O -0.890 -0.992 2.445
C -0.562 -0.133 -0.311
C -2.021 -0.666 1.668
H 2.777 0.203 -0.889
C 2.294 2.253 0.574

Rotational constants (GHz): 0.945, 0.634, 0.426

CC(=O)c1cccc(C(=O)/C=C(/CN)[C@@H]2CCc3nc[nH]c3C2)c1, C19H21N3O2

45
CC(=O)c1cccc(C(=O)/C=C(/CN)[C@@H]2CCc3nc[nH]c3C2)c1
C -2.452 0.589 1.203
C 0.309 1.021 1.629
C -1.925 2.027 1.430
C -0.298 -0.097 2.127
C -0.447 2.168 1.052
C 3.431 0.452 -1.707
H -0.335 2.179 -0.038
H -1.618 -0.772 -1.920
H 2.401 1.943 -0.590
N 0.729 -0.918 2.526
H -4.087 1.342 -0.667
C -3.125 1.152 -1.161
H -3.522 0.596 1.432
H -2.046 2.257 2.491
H -2.136 -0.097 3.206
H -0.050 3.115 1.417
C 1.305 -0.740 -1.033
C 0.644 -1.887 -0.601
C 1.352 -3.081 -0.454
H 2.856 -0.711 2.432
N -3.259 0.658 -2.523
H -2.614 2.115 -1.211
O -1.288 -2.738 0.444
C 2.671 -0.775 -1.309
N 1.681 0.907 1.699
H -3.678 1.367 -3.109
H -2.015 -1.383 2.012
C 1.892 -0.273 2.237
C -1.620 -0.759 -0.834
H 1.850 1.794 -2.262
H -2.527 2.750 0.880
H -3.869 -0.149 -2.546
H 3.418 2.561 -1.924
C -1.765 -0.344 2.207
C 3.364 -1.978 -1.179
C 2.707 -3.127 -0.755
H 4.421 -1.987 -1.406
H 3.251 -4.056 -0.655
C -2.334 0.219 -0.261
H 0.822 -3.958 -0.110
C -0.802 -1.851 -0.238
H 0.750 0.184 -1.121
H 0.639 -1.858 2.868
O 4.590 0.364 -2.062
C 2.730 1.779 -1.618

Rotational constants (GHz): 0.351, 0.200, 0.199